Relaxed molecules: calculated positions (Å); atoms in the order of the SMILES, hydrogens last

18
C6H11N
C 1.844 -1.220 -1.075
C 0.514 -1.546 -0.431
C 0.320 -1.482 1.074
C -0.231 -0.537 0.365
N -1.023 0.561 0.255
C -1.303 1.254 1.497
C -0.779 1.423 -0.886
H 1.714 -0.839 -2.090
H 2.372 -0.467 -0.490
H 2.476 -2.106 -1.135
H -0.071 -2.279 -0.990
H 0.482 -1.982 2.008
H -1.563 0.525 2.260
H -2.146 1.928 1.351
H -0.442 1.837 1.843
H -0.592 0.807 -1.761
H -1.658 2.039 -1.069
H 0.083 2.081 -0.727

SMILES: C[C@H]1C=C1N(C)C

15
C4H5NO4S
O 0.081 -2.126 -1.710
C 0.331 -2.498 -0.595
C 0.617 -1.566 0.559
O 0.487 -0.208 0.182
C -0.743 0.294 0.080
S -2.142 -0.463 0.380
C -0.661 1.706 -0.434
N 0.417 2.468 0.272
O 1.246 3.040 -0.414
O 0.368 2.478 1.491
H 0.389 -3.569 -0.335
H -0.045 -1.805 1.393
H 1.652 -1.691 0.871
H -0.407 1.707 -1.490
H -1.591 2.230 -0.249

SMILES: O=CCOC(=S)C[N+](=O)[O-]

21
C7H11NO2
C -1.460 1.153 -3.346
C -0.834 0.960 -2.187
C -1.110 -0.200 -1.271
C -1.750 0.304 -0.005
N -1.165 0.543 1.096
C 0.216 0.359 1.219
O 1.014 1.129 0.723
C 0.618 -0.812 2.080
C 2.124 -0.899 2.248
O 2.781 -1.097 1.012
H -1.234 2.007 -3.968
H -2.206 0.458 -3.705
H -0.092 1.666 -1.835
H -0.180 -0.720 -1.036
H -1.787 -0.901 -1.759
H -2.815 0.521 -0.054
H 0.111 -0.720 3.042
H 0.234 -1.720 1.608
H 2.491 0.003 2.743
H 2.373 -1.754 2.873
H 2.668 -0.277 0.522

SMILES: C=CC/C=N\C(=O)CCO